Conformers (computed, isolated molecules, atoms numbered as in the SMILES, hydrogens last, ±0.1 kcal/mol)

**C[Si](C)(C)[C@@H]1CC[C@H](Sc2cccnn2)c2cnoc2O1**

conformer	shape	energy above the lowest (kcal/mol)
1	C1-Si2-C5-C6 -63°; C7-C8-S9-C10 76°; C8-S9-C10-C11 -179°	0.00
2	C1-Si2-C5-C6 -65°; C7-C8-S9-C10 164°; C8-S9-C10-C11 168°	0.15
3	C1-Si2-C5-C6 67°; C7-C8-S9-C10 77°; C8-S9-C10-C11 -180°	1.46
4	C1-Si2-C5-C6 -55°; C7-C8-S9-C10 76°; C8-S9-C10-C11 -177°	2.33
5	C1-Si2-C5-C6 -56°; C7-C8-S9-C10 159°; C8-S9-C10-C11 179°	2.48

**C[Si](C)(C)[C@@H]1CC[C@H]1/C(=N\O)Sc1nccnn1**

conformer	shape	energy above the lowest (kcal/mol)
1	C1-Si2-C5-C6 64°; C7-C8-C9-N10 -158°; C9-N10-O11-H34 176°; C8-C9-S12-C13 -77°; C9-S12-C13-N14 175°	0.00
2	C1-Si2-C5-C6 173°; C7-C8-C9-N10 -142°; C9-N10-O11-H34 179°; C8-C9-S12-C13 96°; C9-S12-C13-N14 176°	0.80
3	C1-Si2-C5-C6 66°; C7-C8-C9-N10 -145°; C9-N10-O11-H34 178°; C8-C9-S12-C13 105°; C9-S12-C13-N14 -8°	1.45
4	C1-Si2-C5-C6 -165°; C7-C8-C9-N10 -55°; C9-N10-O11-H34 180°; C8-C9-S12-C13 80°; C9-S12-C13-N14 0°	1.71
5	C1-Si2-C5-C6 -67°; C7-C8-C9-N10 52°; C9-N10-O11-H34 -179°; C8-C9-S12-C13 62°; C9-S12-C13-N14 10°	2.38

**C[Si](C)(C)[C@@H]1CC[C@@H]1C[C@@]1(NO)CCN[C@@H]2ONC[C@@H]21**

conformer	shape	energy above the lowest (kcal/mol)
1	C1-Si2-C5-C6 -71°; C7-C8-C9-C10 84°; C8-C9-C10-N11 -63°; C9-C10-N11-O12 80°; C10-N11-O12-H39 -122°; C9 on C10 equatorial; N11 on C10 axial; O17 on C16 axial; C19 on C20 equatorial; hydrogen bond N11-H···O17 2.10 Å	0.00
2	C1-Si2-C5-C6 47°; C7-C8-C9-C10 78°; C8-C9-C10-N11 -55°; C9-C10-N11-O12 -172°; C10-N11-O12-H39 -128°	2.70
3	C1-Si2-C5-C6 48°; C7-C8-C9-C10 64°; C8-C9-C10-N11 -67°; C9-C10-N11-O12 -42°; C10-N11-O12-H39 -137°	3.88
4	C1-Si2-C5-C6 -70°; C7-C8-C9-C10 74°; C8-C9-C10-N11 57°; C9-C10-N11-O12 179°; C10-N11-O12-H39 -125°; C9 on C10 axial; N11 on C10 equatorial; O17 on C16 equatorial; C19 on C20 axial	4.09
5	C1-Si2-C5-C6 -71°; C7-C8-C9-C10 80°; C8-C9-C10-N11 175°; C9-C10-N11-O12 69°; C10-N11-O12-H39 -123°	4.15

**C[Si](C)(C)[C@@H]1CC[C@@H]1C[C@@]1(NO)CCN[C@@H]2ONC[C@H]21**

conformer	shape	energy above the lowest (kcal/mol)
1	C1-Si2-C5-C6 46°; C7-C8-C9-C10 80°; C8-C9-C10-N11 -67°; C9-C10-N11-O12 -68°; C10-N11-O12-H39 125°; C9 on C10 axial; N11 on C10 equatorial; O17 on C16 equatorial; C19 on C20 equatorial	0.00
2	C1-Si2-C5-C6 48°; C7-C8-C9-C10 72°; C8-C9-C10-N11 -66°; C9-C10-N11-O12 -168°; C10-N11-O12-H39 -126°; C9 on C10 axial; N11 on C10 equatorial; O17 on C16 equatorial; C19 on C20 equatorial	0.00
3	C1-Si2-C5-C6 171°; C7-C8-C9-C10 82°; C8-C9-C10-N11 -49°; C9-C10-N11-O12 -167°; C10-N11-O12-H39 -127°; C9 on C10 axial; N11 on C10 equatorial; O17 on C16 equatorial; C19 on C20 equatorial	0.04
4	C1-Si2-C5-C6 -70°; C7-C8-C9-C10 78°; C8-C9-C10-N11 -92°; C9-C10-N11-O12 75°; C10-N11-O12-H39 -122°; C9 on C10 axial; N11 on C10 equatorial; O17 on C16 equatorial; C19 on C20 equatorial	1.90
5	C1-Si2-C5-C6 -72°; C7-C8-C9-C10 87°; C8-C9-C10-N11 -56°; C9-C10-N11-O12 68°; C10-N11-O12-H39 122°; C9 on C10 axial; N11 on C10 equatorial; O17 on C16 equatorial; C19 on C20 equatorial	2.17